Geometry, computed (isolated molecules, Å, at the energy minimum)

CC(=O)c1cnc2c(c1)C[C@@H](Oc1nccnn1)CS2, C13H12N4O2S

32
CC(=O)c1cnc2c(c1)C[C@@H](Oc1nccnn1)CS2 C13H12N4O2S
H -0.496 -0.367 -1.070
C -0.973 2.726 0.349
C -1.193 1.654 -5.265
N 0.806 0.517 3.145
H -1.910 0.221 -0.199
C -0.824 0.316 -0.288
C -0.523 1.742 -0.707
S 0.026 2.592 1.845
N 0.707 0.589 -4.329
N 0.271 0.965 -3.126
H 0.535 1.869 -0.930
H 1.035 -3.245 4.901
H 1.513 -0.999 4.319
C -0.855 1.667 -3.063
C 0.686 -1.785 2.485
C 0.215 0.855 1.996
C 0.933 -3.229 2.756
C 1.033 -0.774 3.376
H 0.377 0.606 -6.348
H -0.177 -2.176 0.571
H -2.027 2.573 0.578
H -1.784 1.922 -6.131
H 1.684 -4.693 4.096
C -0.168 -0.073 1.011
C 1.606 -3.612 4.048
C -0.005 0.926 -5.390
C 0.084 -1.406 1.286
N -1.638 2.038 -4.087
O -1.299 2.075 -1.875
H -0.839 3.746 -0.004
H 2.601 -3.169 4.104
O 0.596 -4.071 1.947

Rotational constants (GHz): 0.554, 0.159, 0.129

CC(=O)c1cnc2nccnc2n1, C8H6N4O

19
CC(=O)c1cnc2nccnc2n1 C8H6N4O
N -1.584 -0.984 -2.405
O 0.951 3.198 1.370
H -0.411 2.850 -0.682
C -0.949 -0.261 -1.449
N -0.203 -2.238 -0.265
C 1.705 1.282 2.588
C 0.995 1.991 1.475
C -1.514 -2.285 -2.271
N -1.007 1.091 -1.563
C -0.824 -2.913 -1.200
H 1.005 0.649 3.131
H 2.467 0.620 2.182
H 2.149 2.019 3.249
N 0.373 -0.162 0.569
H -2.012 -2.889 -3.018
H -0.797 -3.993 -1.135
C -0.261 -0.887 -0.384
C 0.306 1.141 0.441
C -0.389 1.771 -0.632

Rotational constants (GHz): 2.194, 0.538, 0.433